# Bonds broken and formed (computed, isolated molecules, 298.15 K, bond dissociation enthalpies in kcal/mol, machine-learned potential, ±0.5 kcal/mol)

C=CCC(O)(OC)N(C)C + CCl (chloromethane) -> C=CCC(OC)(OC)N(C)C + Cl (hydrogen chloride); broken O-H in C=CCC(O)(OC)N(C)C 105.0, C-Cl in CCl (chloromethane) 83.6; formed O-C in C=CCC(OC)(OC)N(C)C 79.2, H-Cl in Cl (hydrogen chloride) 103.0; ΔH 188.6 - 182.2 = 6.4 kcal/mol